Effects of one substituent (calculated, gas phase, 298.15 K, machine-learned potential, ±3 kJ/mol):

**Bond dissociation enthalpy**

substituent: molecule; product; bond dissociation enthalpy (kJ/mol)
diazomethyl: CC(C=[N+]=[N-])CCC(C)(C)C; C[C](C=[N+]=[N-])CCC(C)(C)C + [H]; 296.7
phenyl: CC(CCC(C)(C)C)c1ccccc1; C[C](CCC(C)(C)C)c1ccccc1 + [H]; 364.4
ethynyl: C#CC(C)CCC(C)(C)C; C#C[C](C)CCC(C)(C)C + [H]; 364.7
acetyl: CC(=O)C(C)CCC(C)(C)C; C[C](CCC(C)(C)C)C(C)=O + [H]; 369.4
azidocarbonyl: CC(CCC(C)(C)C)C(=O)N=[N+]=[N-]; C[C](CCC(C)(C)C)C(=O)N=[N+]=[N-] + [H]; 371.1
cyano: CC(C#N)CCC(C)(C)C; C[C](C#N)CCC(C)(C)C + [H]; 377.5
carbamoyl: CC(CCC(C)(C)C)C(N)=O; C[C](CCC(C)(C)C)C(N)=O + [H]; 383.8
mercapto: CC(S)CCC(C)(C)C; C[C](S)CCC(C)(C)C + [H]; 388.5
phosphono: CC(CCC(C)(C)C)P(=O)(O)O; C[C](CCC(C)(C)C)P(=O)(O)O + [H]; 399.5
benzyl: CC(CCC(C)(C)C)Cc1ccccc1; C[C](CCC(C)(C)C)Cc1ccccc1 + [H]; 402.1
tert-butyl: CC(CCC(C)(C)C)C(C)(C)C; C[C](CCC(C)(C)C)C(C)(C)C + [H]; 402.4
isopropyl: CC(C)C(C)CCC(C)(C)C; C[C](CCC(C)(C)C)C(C)C + [H]; 404.2
methyl: CC(C)CCC(C)(C)C; C[C](C)CCC(C)(C)C + [H]; 404.3
acetamido: CC(=O)NC(C)CCC(C)(C)C; C[C](CCC(C)(C)C)NC(C)=O + [H]; 405.0
aminomethyl: CC(CN)CCC(C)(C)C; C[C](CN)CCC(C)(C)C + [H]; 405.9
bromo: CC(Br)CCC(C)(C)C; C[C](Br)CCC(C)(C)C + [H]; 406.9
dimethoxyphosphoryloxy: COP(=O)(OC)OC(C)CCC(C)(C)C; COP(=O)(OC)O[C](C)CCC(C)(C)C + [H]; 407.4
hydroxymethyl: CC(CO)CCC(C)(C)C; C[C](CO)CCC(C)(C)C + [H]; 408.2
H: CCCCC(C)(C)C; C[CH]CCC(C)(C)C + [H]; 413.1
acetoxy: CC(=O)OC(C)CCC(C)(C)C; C[C](CCC(C)(C)C)OC(C)=O + [H]; 417.2

**Proton affinity**

substituent: molecule; product; proton affinity (kJ/mol)
cyano: CC(C)(C)c1cccc(S(=O)(=O)NCC#N)c1; CC(C)(C)c1cccc(S(=O)(=[OH+])NCC#N)c1; 811.1
bromo: CC(C)(C)c1cccc(S(=O)(=O)NCBr)c1; CC(C)(C)c1cccc(S(=O)(=[OH+])NCBr)c1; 812.5
chloro: CC(C)(C)c1cccc(S(=O)(=O)NCCl)c1; CC(C)(C)c1cccc(S(=O)(=[OH+])NCCl)c1; 813.4
nitro: CC(C)(C)c1cccc(S(=O)(=O)NC[N+](=O)[O-])c1; CC(C)(C)c1cccc(S(=O)(=[OH+])NC[N+](=O)[O-])c1; 816.9
fluoro: CC(C)(C)c1cccc(S(=O)(=O)NCF)c1; CC(C)(C)c1cccc(S(=O)(=[OH+])NCF)c1; 819.7
mercapto: CC(C)(C)c1cccc(S(=O)(=O)NCS)c1; CC(C)(C)c1cccc(S(=O)(=[OH+])NCS)c1; 830.0
ethynyl: C#CCNS(=O)(=O)c1cccc(C(C)(C)C)c1; C#CCNS(=O)(=[OH+])c1cccc(C(C)(C)C)c1; 832.1
methylthio: CSCNS(=O)(=O)c1cccc(C(C)(C)C)c1; CSCNS(=O)(=[OH+])c1cccc(C(C)(C)C)c1; 835.0
hydroxy: CC(C)(C)c1cccc(S(=O)(=O)NCO)c1; CC(C)(C)c1cccc(S(=O)(=[OH+])NCO)c1; 837.4
H: CNS(=O)(=O)c1cccc(C(C)(C)C)c1; CNS(=O)(=[OH+])c1cccc(C(C)(C)C)c1; 840.6
vinyl: C=CCNS(=O)(=O)c1cccc(C(C)(C)C)c1; C=CCNS(=O)(=[OH+])c1cccc(C(C)(C)C)c1; 844.7
methyl: CCNS(=O)(=O)c1cccc(C(C)(C)C)c1; CCNS(=O)(=[OH+])c1cccc(C(C)(C)C)c1; 846.8
ethyl: CCCNS(=O)(=O)c1cccc(C(C)(C)C)c1; CCCNS(=O)(=[OH+])c1cccc(C(C)(C)C)c1; 848.0
isopropyl: CC(C)CNS(=O)(=O)c1cccc(C(C)(C)C)c1; CC(C)CNS(=O)(=[OH+])c1cccc(C(C)(C)C)c1; 853.6
cyclopropyl: CC(C)(C)c1cccc(S(=O)(=O)NCC2CC2)c1; CC(C)(C)c1cccc(S(=O)(=[OH+])NCC2CC2)c1; 855.5
carboxy: CC(C)(C)c1cccc(S(=O)(=O)NCC(=O)O)c1; CC(C)(C)c1cccc(S(=O)(=[OH+])NCC(=O)O)c1; 859.8
formyl: CC(C)(C)c1cccc(S(=O)(=O)NCC=O)c1; CC(C)(C)c1cccc(S(=O)(=[OH+])NCC=O)c1; 859.9
methoxy: COCNS(=O)(=O)c1cccc(C(C)(C)C)c1; COCNS(=O)(=[OH+])c1cccc(C(C)(C)C)c1; 860.3
acetyl: CC(=O)CNS(=O)(=O)c1cccc(C(C)(C)C)c1; CC(=O)CNS(=O)(=[OH+])c1cccc(C(C)(C)C)c1; 873.1
hydroxymethyl: CC(C)(C)c1cccc(S(=O)(=O)NCCO)c1; CC(C)(C)c1cccc(S(=O)(=[OH+])NCCO)c1; 879.1